Isomers of C11H12O2S (computed, isolated molecules, 298.15 K, ±0.6 kcal/mol):

isomer: relative enthalpy (kcal/mol)
CSc1cc(C#CCCO)ccc1O: 35.1
CSc1ccc(C(C)=O)cc1C(C)=O: 0.0
COC(=O)CSc1ccc2c(c1)CC2: 22.2